**Computed conformers of C=C(CO/C=C\C(C)=O)B(O)O (isolated molecules, atoms numbered as in the SMILES, hydrogens last, ±0.004 eV)**

conformer,shape,ΔE (eV)
1,C1-C2-C3-O4 132°; C2-C3-O4-C5 -79°; C3-O4-C5-C6 160°; C5-C6-C7-C8 169°; C1-C2-B10-O11 -158°; hydrogen bond O11-H···O9 1.98 Å,0.000
2,C1-C2-C3-O4 139°; C2-C3-O4-C5 -177°; C3-O4-C5-C6 -165°; C5-C6-C7-C8 -176°; C1-C2-B10-O11 -159°; hydrogen bond O11-H···O9 2.00 Å,0.013
3,C1-C2-C3-O4 132°; C2-C3-O4-C5 175°; C3-O4-C5-C6 171°; C5-C6-C7-C8 -1°; C1-C2-B10-O11 15°,0.113